# Enthalpies of isomers, calculated (gas phase, 298.15 K)

## C10H14S2 (±0.2 kcal/mol)

isomer	relative enthalpy (kcal/mol)
S[C@@H]1CC[C@@H](c2cccs2)CC1	0.0
S[C@@H]1CC[C@H](c2cccs2)CC1	1.2

## C8H16N2O (±0.5 kcal/mol)

isomer	relative enthalpy (kcal/mol)
C=CCNC(=O)NCC(C)C	0.0
CC(=O)[C@H]1CNC[C@@H]1N(C)C	20.5
C=C[C@H](CN)OC/C=C/CN	46.3

## C10H12O3 (±0.2 kcal/mol)

isomer	relative enthalpy (kcal/mol)
C=C/C=C(\CC=C)C(=O)CC(=O)O	0.0
C=C/C=C(/CC=C)C(=O)CC(=O)O	2.6

## C12H14N4O3S (±0.9 kcal/mol)

isomer	relative enthalpy (kcal/mol)
CC(=O)c1nc(CC[C@H](Cc2ccsn2)C(=O)O)n[nH]1	0.0
CN(C)c1nc(C(N)=O)nc2c(S(C)(=O)=O)cccc12	7.3
CC(=O)Nc1ccc(S(C)(=O)=O)cc1Cc1nc[nH]n1	7.4
Nc1cc(O[C@H]2CCC[C@H]2OC(=O)c2cnsc2)[nH]n1	27.8
O[C@](Oc1cnccn1)(c1ncoc1S)[C@H]1CCCN1	34.4
NS(=O)(=O)c1nc(CCCc2ccccc2)nnc1O	35.6
COC(=O)c1ccc(Cc2nc(NN)no2)c(SC)c1	49.6
C#Cc1[nH]ccc1NS(=O)(=O)[C@H]1[C@H](C#N)NC[C@@H]1OC	86.3
O=[N+]([O-])[C@]12CCCCN[C@H]1C[C@@H](C#Cc1ncns1)O2	122.4